**Calculated reaction energies (isolated molecules, 298.15 K, machine-learned potential, ±3 kJ/mol)**

| reaction | ΔH (kJ/mol) |
| --- | --- |
| C#CC1CC(C(C)(C)C)CCC1CN + [H][H] (hydrogen) ⇌ C=CC1CC(C(C)(C)C)CCC1CN | -164 |
| C#CC1CC(C(C)(C)C)CCC1CN + ClCl (chlorine) ⇌ C#CC1CC(C(C)(C)C)CC(Cl)C1CN + Cl (hydrogen chloride) | -135 |
| C#CC1CC(C(C)(C)C)CCC1CN + C (methane) ⇌ C#CC1CC(C(C)(C)C)CCC1C + CN (methylamine) | 19 |
| C#CC1CC(C(C)(C)C)CCC1CN + ClCl (chlorine) ⇌ C#CC1CC(C(C)(C)C)CCC1C(N)Cl + Cl (hydrogen chloride) | -147 |
| N#CNC(=O)NCF + O (water) ⇌ N#CNC(=O)O + NCF | 15 |
| N#CNC(=O)NCF + ClCl (chlorine) ⇌ N#CNC(=O)NC(F)Cl + Cl (hydrogen chloride) | -116 |
| N#CNC(=O)NCF + O (water) ⇌ N#CN + O=C(O)NCF | -9 |
| N#CNC(=O)NCF + O (water) ⇌ NC(=O)NC(=O)NCF | -145 |
| C=CC=C(C(=O)CF)N(C)C + Cl (hydrogen chloride) ⇌ C=CCC(Cl)(C(=O)CF)N(C)C | -38 |
| C=CC=C(C(=O)CF)N(C)C + O (water) ⇌ CN(C)C(=CCCO)C(=O)CF | -29 |
| C=CC=C(C(=O)CF)N(C)C + CN (methylamine) ⇌ C=CC=C(C(CF)=NC)N(C)C + O (water) | -9 |
| C=CC=C(C(=O)CF)N(C)C + C (methane) ⇌ C=C (ethylene) + CC=C(C(=O)CF)N(C)C | 41 |
| CON=C(c1ccnnc1Br)N(C)C + [H][H] (hydrogen) ⇌ CONC(c1ccnnc1Br)N(C)C | -40 |
| CON=C(c1ccnnc1Br)N(C)C + O[N+](=O)[O-] (nitric acid) ⇌ CON=C(c1cc([N+](=O)[O-])nnc1Br)N(C)C + O (water) | -103 |
| CON=C(c1ccnnc1Br)N(C)C + Cl (hydrogen chloride) ⇌ CON=C(c1ccnnc1Cl)N(C)C + Br (hydrogen bromide) | 4 |
| CON=C(c1ccnnc1Br)N(C)C + O[N+](=O)[O-] (nitric acid) ⇌ CON=C(c1c([N+](=O)[O-])cnnc1Br)N(C)C + O (water) | -96 |